Tautomers (calculated, gas phase, 298.15 K, ±1.7 kJ/mol)

tautomer A	tautomer B	ΔH (A to B) (kJ/mol)	ΔG (A to B) (kJ/mol)
CC(CF)C(N)=O	CC(CF)C(=N)O	52.5	52.5
CC(CF)C(N)=O	CC(CF)=C(N)O	95.4	91.9
CC(CF)[N+](=O)[O-]	CC(CF)=[N+]([O-])O	50.1	46.3
CC(CN(C)C)C(=O)O	CC(CN(C)C)=C(O)O	82.8	80.9
CC(CN(C)C)[N+](=O)[O-]	CC(CN(C)C)=[N+]([O-])O	47.4	48.1
CC(CO)CC(N)=O	CC(CO)CC(=N)O	56.7	56.1
CC(CO)CC(N)=O	CC(C=C(N)O)CO	92.0	92.2
CC(C[N+](=O)[O-])C(N)=O	CC(C=[N+]([O-])O)C(=N)O	93.9	97.8
CC(C[N+](=O)[O-])C(N)=O	CC(C=[N+]([O-])O)=C(N)O	95.0	97.3
CC(C[N+](=O)[O-])C(N)=O	CC(C[N+](=O)[O-])=C(N)O	79.6	80.6
CC(C[N+](=O)[O-])C(N)=O	CC(C[N+](=O)[O-])C(=N)O	55.3	54.9